Conformers, calculated (gas phase, atoms numbered as in the SMILES, hydrogens last, from a machine-learned potential, ±0.4 kJ/mol):

CCc1cccc(C(=O)O)c1-c1ccccc1

conformer: shape | relative energy (kJ/mol)
- 1: C1-C2-C3-C4 90°; C6-C7-C8-O9 153°; C7-C8-O10-H26 177°; C7-C11-C12-C13 104° | 0.0
- 2: C1-C2-C3-C4 -81°; C6-C7-C8-O9 -30°; C7-C8-O10-H26 -180°; C7-C11-C12-C13 105° | 1.5
- 3: C1-C2-C3-C4 1°; C6-C7-C8-O9 156°; C7-C8-O10-H26 178°; C7-C11-C12-C13 101° | 3.4

OCCc1nnc(CO)[nH]1

- 1: H11-O1-C2-C3 64°; O1-C2-C3-C4 -63°; C2-C3-C4-N5 14°; N6-C7-C8-O9 130°; C7-C8-O9-H18 -69°; hydrogen bond O1-H···N5 2.09 Å | 0.0
- 2: H11-O1-C2-C3 64°; O1-C2-C3-C4 -63°; C2-C3-C4-N5 13°; N6-C7-C8-O9 -175°; C7-C8-O9-H18 -178°; hydrogen bond O1-H···N5 2.09 Å | 1.4
- 3: H11-O1-C2-C3 179°; O1-C2-C3-C4 -65°; C2-C3-C4-N5 -130°; N6-C7-C8-O9 120°; C7-C8-O9-H18 -65°; hydrogen bond N10-H···O1 2.23 Å | 2.4
- 4: H11-O1-C2-C3 179°; O1-C2-C3-C4 65°; C2-C3-C4-N5 131°; N6-C7-C8-O9 118°; C7-C8-O9-H18 -64°; hydrogen bond N10-H···O1 2.26 Å | 3.0

19
OCCc1nnc(CO)[nH]1 conformer 1, 0.0 kJ/mol
O 2.4063 -1.8111 1.4760
C 2.4113 -1.7491 0.0697
C 1.8648 -0.4250 -0.4534
C 0.4351 -0.2433 -0.0745
N -0.2069 -0.9459 0.8244
N -1.4995 -0.4576 0.9027
C -1.5928 0.5180 0.0420
C -2.8062 1.3356 -0.2298
O -2.5267 2.7271 -0.1943
N -0.4020 0.6937 -0.6005
H 1.4779 -1.7686 1.7400
H 1.8363 -2.5728 -0.3630
H 3.4472 -1.8561 -0.2465
H 1.9613 -0.3922 -1.5411
H 2.4580 0.3945 -0.0427
H -3.5729 1.0425 0.4865
H -3.1806 1.1387 -1.2326
H -2.3249 2.9665 0.7128
H -0.1858 1.4052 -1.2757

19
OCCc1nnc(CO)[nH]1 conformer 2, 1.4 kJ/mol
O 2.8188 -1.0815 -1.6174
C 1.5868 -1.1184 -2.2983
C 0.6517 0.0035 -1.8619
C 0.2969 -0.1203 -0.4199
N 0.8876 -0.9077 0.4432
N 0.2779 -0.7266 1.6740
C -0.6535 0.1669 1.5015
C -1.5782 0.7022 2.5405
O -2.4854 1.5657 1.8700
N -0.6853 0.5845 0.2081
H 2.6107 -1.2421 -0.6876
H 1.0874 -2.0811 -2.1558
H 1.8093 -1.0055 -3.3574
H -0.2583 -0.0210 -2.4662
H 1.1397 0.9647 -2.0365
H -1.0024 1.2408 3.2949
H -2.0956 -0.1268 3.0248
H -3.0782 1.9488 2.5169
H -1.3299 1.2539 -0.1728

19
OCCc1nnc(CO)[nH]1 conformer 3, 2.4 kJ/mol
O -1.0652 -2.2409 0.2147
C -1.7928 -1.4258 1.1348
C -2.0920 -0.1130 0.4395
C -0.8669 0.6675 0.1196
N -0.6673 1.9305 0.3997
N 0.5905 2.2619 -0.0738
C 1.0959 1.1882 -0.6235
C 2.4470 1.0836 -1.2361
O 3.2555 0.1097 -0.5894
N 0.2126 0.1562 -0.5334
H -0.8458 -3.0694 0.6432
H -1.2033 -1.2503 2.0377
H -2.7280 -1.9138 1.4143
H -2.7184 0.5113 1.0735
H -2.6468 -0.3270 -0.4758
H 2.8971 2.0755 -1.2123
H 2.3758 0.7603 -2.2728
H 3.4093 0.4086 0.3094
H 0.3429 -0.8131 -0.7694

19
OCCc1nnc(CO)[nH]1 conformer 4, 3.0 kJ/mol
O -1.5540 0.6091 -1.9265
C -2.2580 1.0944 -0.7823
C -2.0782 0.0797 0.3281
C -0.6679 -0.0427 0.7844
N -0.2636 -0.0221 2.0293
N 1.1102 -0.1853 2.0172
C 1.4808 -0.2887 0.7669
C 2.8770 -0.4921 0.2967
O 3.0362 -1.7135 -0.4109
N 0.3946 -0.2083 -0.0500
H -1.6745 1.2293 -2.6467
H -3.3199 1.2030 -1.0091
H -1.8629 2.0655 -0.4750
H -2.4426 -0.8867 -0.0255
H -2.6729 0.3658 1.1933
H 3.5278 -0.4327 1.1687
H 3.1653 0.2893 -0.4043
H 2.8544 -2.4309 0.2004
H 0.3483 -0.2330 -1.0547

N#CCOC(=O)/C=C\[SiH3]

- 1: C2-C3-O4-C5 -180°; C3-O4-C5-O6 0°; O4-C5-C7-C8 -180° | 0.0
- 2: C2-C3-O4-C5 -79°; C3-O4-C5-O6 -1°; O4-C5-C7-C8 178° | 0.1
- 3: C2-C3-O4-C5 80°; C3-O4-C5-O6 2°; O4-C5-C7-C8 1° | 7.5
- 4: C2-C3-O4-C5 80°; C3-O4-C5-O6 3°; O4-C5-C7-C8 7° | 7.5

16
N#CCOC(=O)/C=C\[SiH3] conformer 1, 0.0 kJ/mol
N -3.0523 3.1899 -2.1723
C -2.2084 2.7150 -1.5431
C -1.1274 2.1563 -0.7329
O -1.1699 0.7380 -0.8849
C -0.2201 0.0971 -0.1725
O 0.5812 0.6762 0.5218
C -0.2907 -1.3625 -0.3510
C 0.5814 -2.1543 0.2876
Si 1.9521 -1.5868 1.4430
H -0.1683 2.5457 -1.0687
H -1.2620 2.4304 0.3116
H -1.0640 -1.7374 -1.0072
H 0.4770 -3.2203 0.1142
H 1.4092 -0.9087 2.6300
H 2.6244 -2.8277 1.8831
H 2.9377 -0.7507 0.7412

16
N#CCOC(=O)/C=C\[SiH3] conformer 2, 0.1 kJ/mol
N -3.2097 -2.2141 0.7364
C -2.1297 -2.3561 0.3517
C -0.7562 -2.5682 -0.1203
O 0.1642 -1.7312 0.5725
C 0.1881 -0.4478 0.1401
O -0.4998 -0.0472 -0.7661
C 1.1472 0.3671 0.9033
C 1.3241 1.6569 0.5869
Si 0.4498 2.5895 -0.7931
H -0.4537 -3.5868 0.0988
H -0.7135 -2.3819 -1.1907
H 1.6778 -0.1258 1.7061
H 2.0426 2.2045 1.1877
H 1.0211 3.9527 -0.7563
H 0.7446 2.0038 -2.1097
H -0.9968 2.6846 -0.5474

16
N#CCOC(=O)/C=C\[SiH3] conformer 3, 7.5 kJ/mol
N 3.3717 -0.2961 -1.7055
C 2.5915 -0.7585 -0.9901
C 1.6241 -1.3405 -0.0520
O 0.4408 -0.5550 0.0232
C -0.4400 -0.7491 -0.9961
O -0.2498 -1.5437 -1.8772
C -1.6278 0.1165 -0.8765
C -1.8324 1.0159 0.0968
Si -0.7425 1.4584 1.5598
H 2.0470 -1.3398 0.9477
H 1.3889 -2.3554 -0.3637
H -2.3425 -0.0383 -1.6735
H -2.7643 1.5688 0.0221
H -0.5484 0.3079 2.4584
H -1.4720 2.5078 2.2986
H 0.5554 2.0012 1.1280

16
N#CCOC(=O)/C=C\[SiH3] conformer 4, 7.5 kJ/mol
N -1.0876 2.9576 -1.9634
C -0.5008 2.5757 -1.0444
C 0.2196 2.0984 0.1423
O 0.2472 0.6772 0.1889
C 1.1876 0.0974 -0.6066
O 1.9722 0.7343 -1.2568
C 1.1196 -1.3748 -0.5640
C 0.1703 -2.0841 0.0636
Si -1.3077 -1.4822 1.0520
H -0.3065 2.4172 1.0366
H 1.2302 2.4994 0.1332
H 1.9163 -1.8492 -1.1209
H 0.2695 -3.1621 -0.0243
H -0.8875 -0.7816 2.2774
H -2.0503 -2.6972 1.4410
H -2.1921 -0.6259 0.2455

CC(=O)N[C@@H](O[C@@]1(S)CCCN(C)C1)C(=O)O[C@@H]1CCC[C@H]1Br

- 1: C1-C2-N4-C5 173°; C2-N4-C5-O6 -77°; N4-C5-O6-C7 -128°; C5-O6-C7-S8 62°; O6-C7-S8-H29 -150°; O6 on C7 equatorial; S8 on C7 axial; C13 on N12 equatorial | 0.0
- 2: C1-C2-N4-C5 176°; C2-N4-C5-O6 107°; N4-C5-O6-C7 -82°; C5-O6-C7-S8 -48°; O6-C7-S8-H29 80°; O6 on C7 equatorial; S8 on C7 axial; C13 on N12 axial | 8.4
- 3: C1-C2-N4-C5 -172°; C2-N4-C5-O6 84°; N4-C5-O6-C7 -156°; C5-O6-C7-S8 -68°; O6-C7-S8-H29 -66°; O6 on C7 equatorial; S8 on C7 axial; C13 on N12 axial | 25.7
- 4: C1-C2-N4-C5 174°; C2-N4-C5-O6 -178°; N4-C5-O6-C7 -115°; C5-O6-C7-S8 -178°; O6-C7-S8-H29 -78°; O6 on C7 equatorial; S8 on C7 axial; C13 on N12 equatorial | 29.1
- 5: C1-C2-N4-C5 -172°; C2-N4-C5-O6 105°; N4-C5-O6-C7 -81°; C5-O6-C7-S8 78°; O6-C7-S8-H29 62°; O6 on C7 equatorial; S8 on C7 axial; C13 on N12 axial | 29.2